**Conformers, calculated (isolated molecules, atoms numbered as in the SMILES, hydrogens last, machine-learned potential, ±0.1 kcal/mol)**

O=C(Nc1cccs1)[C@@]12CCCN[C@@]13NCC[C@H]3S2

conformer: shape | energy above the lowest (kcal/mol)
- 1: O1-C2-N3-C4 -4°; C2-N3-C4-C5 -176°; O1-C2-C9-C10 -53° | 0.00
- 2: O1-C2-N3-C4 -4°; C2-N3-C4-C5 4°; O1-C2-C9-C10 -53° | 1.29
- 3: O1-C2-N3-C4 -4°; C2-N3-C4-C5 -175°; O1-C2-C9-C10 -48° | 1.38
- 4: O1-C2-N3-C4 0°; C2-N3-C4-C5 -180°; O1-C2-C9-C10 17°; hydrogen bond N3-H···N15 1.92 Å | 1.82

O=C(Nc1cccs1)[C@@]12CCCN[C@]13NCC[C@@H]3S2

- 1: O1-C2-N3-C4 -1°; C2-N3-C4-C5 12°; O1-C2-C9-C10 61°; C2 on C9 axial; S19 on C9 equatorial; N15 on C14 axial; C18 on C14 equatorial; hydrogen bond N3-H···N13 1.87 Å | 0.00
- 2: O1-C2-N3-C4 -4°; C2-N3-C4-C5 -177°; O1-C2-C9-C10 -125°; C2 on C9 axial; S19 on C9 equatorial; N15 on C14 axial; C18 on C14 equatorial; hydrogen bond N13-H···O1 2.07 Å | 0.28
- 3: O1-C2-N3-C4 -1°; C2-N3-C4-C5 -177°; O1-C2-C9-C10 61°; C2 on C9 axial; S19 on C9 equatorial; N15 on C14 axial; C18 on C14 equatorial; hydrogen bond N3-H···N13 1.93 Å | 1.10
- 4: O1-C2-N3-C4 -3°; C2-N3-C4-C5 2°; O1-C2-C9-C10 -126°; C2 on C9 axial; S19 on C9 equatorial; N15 on C14 axial; C18 on C14 equatorial; hydrogen bond N13-H···O1 2.06 Å | 1.56
- 5: O1-C2-N3-C4 -1°; C2-N3-C4-C5 7°; O1-C2-C9-C10 60°; C2 on C9 axial; S19 on C9 equatorial; N15 on C14 axial; C18 on C14 equatorial; hydrogen bond N3-H···N13 1.91 Å | 2.06